# Computed bond lengths and angles (gas phase, atoms numbered as in the SMILES, hydrogens last)

## CO[C@@]1(N)CC[C@@](NN)(C(F)(F)F)C1

bond,length (Å)
C1-O2,1.417
O2-C3,1.407
C3-N4,1.449
C3-C5,1.528
C5-C6,1.528
C6-C7,1.548
C7-N8,1.466
N8-N9,1.422
C7-C10,1.525
C10-F11,1.339
C10-F12,1.345
C10-F13,1.338
C7-C14,1.540
C14-C3,1.533

angle,value (degrees)
C1-O2-C3,114.6
O2-C3-N4,110.2
O2-C3-C5,107.0
O2-C3-C14,114.1
N4-C3-C5,114.7
N4-C3-C14,108.9
C5-C3-C14,101.9
C3-C5-C6,103.9
C5-C6-C7,105.5
C6-C7-N8,111.2
C6-C7-C10,111.0
C6-C7-C14,105.7
N8-C7-C10,112.1
N8-C7-C14,107.3

## CO[C@@]1(N)CC[C@](NN)(C(F)(F)F)C1

bond,length (Å)
C1-O2,1.409
O2-C3,1.426
C3-N4,1.443
C3-C5,1.531
C5-C6,1.524
C6-C7,1.531
C7-N8,1.460
N8-N9,1.425
C7-C10,1.525
C10-F11,1.347
C10-F12,1.339
C10-F13,1.336
C7-C14,1.543
C14-C3,1.536

angle,value (degrees)
C1-O2-C3,114.7
O2-C3-N4,114.3
O2-C3-C5,113.7
O2-C3-C14,106.1
N4-C3-C5,108.5
N4-C3-C14,109.0
C5-C3-C14,104.7
C3-C5-C6,103.1
C5-C6-C7,102.9
C6-C7-N8,110.0
C6-C7-C10,112.0
C6-C7-C14,105.4
N8-C7-C10,111.9
N8-C7-C14,106.8

## CO[C@]1(N)CC[C@H](OC(F)(F)F)CC1

bond,length (Å)
C1-O2,1.409
O2-C3,1.432
C3-N4,1.445
C3-C5,1.523
C5-C6,1.523
C6-C7,1.517
C7-O8,1.460
O8-C9,1.329
C9-F10,1.342
C9-F11,1.322
C9-F12,1.342
C7-C13,1.515
C13-C14,1.526
C14-C3,1.528

angle,value (degrees)
C1-O2-C3,116.1
O2-C3-N4,113.5
O2-C3-C5,103.4
O2-C3-C14,111.3
N4-C3-C5,109.2
N4-C3-C14,109.1
C5-C3-C14,110.2
C3-C5-C6,112.5
C5-C6-C7,111.4
C6-C7-O8,109.1
C6-C7-C13,111.7
O8-C7-C13,106.8
C7-O8-C9,115.6
O8-C9-F10,112.8

## CO[C@@]1(N)CN[C@@]2([C@@H](C)N)[C@H](O)SCS[C@@H]21

bond,length (Å)
C1-O2,1.411
O2-C3,1.438
C3-N4,1.432
C3-C5,1.545
C5-N6,1.469
N6-C7,1.475
C7-C8,1.545
C8-C9,1.522
C8-N10,1.475
C7-C11,1.545
C11-O12,1.383
C11-S13,1.856
S13-C14,1.812
C14-S15,1.812
S15-C16,1.798
C16-C3,1.541
C16-C7,1.547

angle,value (degrees)
C1-O2-C3,118.1
O2-C3-N4,106.6
O2-C3-C5,112.9
O2-C3-C16,110.6
N4-C3-C5,111.8
N4-C3-C16,112.3
C5-C3-C16,102.8
C3-C5-N6,108.8
C5-N6-C7,107.3
N6-C7-C8,109.4
N6-C7-C11,110.9
N6-C7-C16,103.7
C8-C7-C11,110.6
C8-C7-C16,116.8

## CO[C@@]1(N)CN[C@@]2([C@H](C)N)[C@H](O)SCS[C@H]21

bond,length (Å)
C1-O2,1.411
O2-C3,1.432
C3-N4,1.430
C3-C5,1.527
C5-N6,1.464
N6-C7,1.495
C7-C8,1.548
C8-C9,1.519
C8-N10,1.470
C7-C11,1.545
C11-O12,1.396
C11-S13,1.831
S13-C14,1.796
C14-S15,1.803
S15-C16,1.801
C16-C3,1.533
C16-C7,1.557

angle,value (degrees)
C1-O2-C3,115.4
O2-C3-N4,115.0
O2-C3-C5,110.7
O2-C3-C16,106.0
N4-C3-C5,113.3
N4-C3-C16,110.8
C5-C3-C16,99.7
C3-C5-N6,105.8
C5-N6-C7,109.3
N6-C7-C8,105.8
N6-C7-C11,106.2
N6-C7-C16,103.2
C8-C7-C11,116.1
C8-C7-C16,109.9

## CO[C@@]1(N)CN[C@]2([C@@H](C)N)[C@@H](O)SCS[C@@H]21

bond,length (Å)
C1-O2,1.419
O2-C3,1.412
C3-N4,1.441
C3-C5,1.534
C5-N6,1.463
N6-C7,1.475
C7-C8,1.550
C8-C9,1.522
C8-N10,1.472
C7-C11,1.547
C11-O12,1.390
C11-S13,1.821
S13-C14,1.793
C14-S15,1.823
S15-C16,1.804
C16-C3,1.558
C16-C7,1.558

angle,value (degrees)
C1-O2-C3,114.4
O2-C3-N4,109.3
O2-C3-C5,113.2
O2-C3-C16,104.7
N4-C3-C5,110.8
N4-C3-C16,116.8
C5-C3-C16,101.9
C3-C5-N6,107.3
C5-N6-C7,108.5
N6-C7-C8,108.4
N6-C7-C11,106.4
N6-C7-C16,105.9
C8-C7-C11,108.4
C8-C7-C16,111.1